Computed positions (Å), relaxed molecules. Atoms in the order of the SMILES, hydrogens last

Cc1ccc(/C(=C\Cl)C2CC2)cc1:

{"atoms": ["C", "C", "C", "C", "C", "C", "C", "Cl", "C", "C", "C", "C", "C", "H", "H", "H", "H", "H", "H", "H", "H", "H", "H", "H", "H", "H"],
 "positions": [[3.371, -1.729, -1.291], [2.181, -1.08, -0.643], [1.093, -1.849, -0.226], [-0.003, -1.262, 0.391], [-0.04, 0.116, 0.609], [-1.211, 0.748, 1.267], [-1.228, 1.007, 2.577], [0.08, 0.636, 3.641], [-2.389, 1.12, 0.446], [-2.203, 1.654, -0.954], [-2.798, 0.294, -0.749], [1.043, 0.887, 0.196], [2.138, 0.294, -0.423], [4.016, -0.988, -1.758], [3.964, -2.272, -0.554], [3.062, -2.442, -2.053], [1.106, -2.92, -0.386], [-0.834, -1.874, 0.717], [-2.068, 1.469, 3.074], [-3.2, 1.558, 1.01], [-2.849, 2.459, -1.266], [-1.192, 1.698, -1.332], [-2.182, -0.555, -1.003], [-3.855, 0.166, -0.919], [1.03, 1.955, 0.369], [2.971, 0.91, -0.736]]}

Angles: C1–C2–C3 121°, C1–C2–C13 121°, C3–C2–C13 118°, C2–C3–C4 121°, C3–C4–C5 121°, C4–C5–C6 121°, C4–C5–C12 119°, C6–C5–C12 121°, C5–C6–C7 122°, C5–C6–C9 119°, C7–C6–C9 119°, C6–C7–Cl8 124°, C6–C9–C10 120°, C6–C9–C11 121°, C10–C9–C11 60°, C9–C10–C11 60°, C9–C11–C10 60°, C5–C12–C13 121°, C2–C13–C12 121°

C=C[C@@H](O/C=C\Oc1ccccc1)C(=O)OC:

{"atoms": ["C", "C", "C", "O", "C", "C", "O", "C", "C", "C", "C", "C", "C", "C", "O", "O", "C", "H", "H", "H", "H", "H", "H", "H", "H", "H", "H", "H", "H", "H", "H"],
 "positions": [[-2.445, 3.355, 2.101], [-2.411, 2.211, 1.425], [-1.265, 1.772, 0.559], [-0.296, 2.794, 0.529], [0.784, 2.653, -0.278], [1.111, 1.699, -1.15], [0.311, 0.621, -1.461], [0.899, -0.621, -1.428], [0.227, -1.631, -2.109], [0.727, -2.924, -2.075], [1.894, -3.211, -1.369], [2.553, -2.192, -0.695], [2.06, -0.889, -0.714], [-0.676, 0.484, 1.125], [0.363, 0.403, 1.72], [-1.5, -0.541, 0.882], [-1.038, -1.805, 1.386], [-3.303, 3.604, 2.707], [-1.625, 4.056, 2.059], [-3.232, 1.508, 1.471], [-1.627, 1.552, -0.447], [1.455, 3.49, -0.17], [2.04, 1.778, -1.699], [-0.678, -1.387, -2.646], [0.205, -3.711, -2.601], [2.282, -4.219, -1.345], [3.452, -2.406, -0.134], [2.544, -0.105, -0.151], [-0.13, -2.102, 0.865], [-1.84, -2.506, 1.187], [-0.84, -1.733, 2.452]]}

Angles: C1–C2–C3 124°, C2–C3–O4 109°, C2–C3–C14 109°, O4–C3–C14 111°, C3–O4–C5 119°, O4–C5–C6 131°, C5–C6–O7 124°, C6–O7–C8 117°, O7–C8–C9 116°, O7–C8–C13 123°, C9–C8–C13 121°, C8–C9–C10 119°, C9–C10–C11 120°, C10–C11–C12 119°, C11–C12–C13 121°, C8–C13–C12 119°, C3–C14–O15 125°, C3–C14–O16 110°, O15–C14–O16 125°, C14–O16–C17 114°

CN(C)[C@@H]1CC[C@@H](OC(F)(F)F)C1=O:

{"atoms": ["C", "N", "C", "C", "C", "C", "C", "O", "C", "F", "F", "F", "C", "O", "H", "H", "H", "H", "H", "H", "H", "H", "H", "H", "H", "H"],
 "positions": [[2.66, 0.714, 0.711], [1.346, 1.278, 0.426], [1.52, 2.626, -0.095], [0.602, 0.466, -0.526], [-0.774, 1.053, -0.877], [-1.692, -0.155, -1.078], [-1.256, -1.073, 0.044], [-1.657, -2.422, -0.156], [-2.164, -3.041, 0.919], [-1.339, -3.026, 1.964], [-3.308, -2.473, 1.331], [-2.418, -4.293, 0.593], [0.265, -0.926, 0.027], [1.037, -1.801, 0.313], [3.163, 1.356, 1.431], [3.281, 0.654, -0.197], [2.569, -0.282, 1.128], [0.559, 3.108, -0.26], [2.082, 2.631, -1.042], [2.074, 3.216, 0.633], [1.187, 0.299, -1.45], [-1.124, 1.638, -0.025], [-0.747, 1.703, -1.748], [-1.491, -0.648, -2.031], [-2.749, 0.094, -1.035], [-1.626, -0.696, 1.002]]}

Angles: C1–N2–C3 109°, C1–N2–C4 112°, C3–N2–C4 110°, N2–C4–C5 113°, N2–C4–C13 112°, C5–C4–C13 103°, C4–C5–C6 105°, C5–C6–C7 102°, C6–C7–O8 113°, C6–C7–C13 103°, O8–C7–C13 112°, C7–O8–C9 116°, O8–C9–F10 113°, O8–C9–F11 112°, O8–C9–F12 108°, F10–C9–F11 106°, F10–C9–F12 109°, F11–C9–F12 108°, C4–C13–C7 108°, C4–C13–O14 127°, C7–C13–O14 125°

C=C(C)CC[C@@H](Cl)[Si](C)(C)C:

{"atoms": ["C", "C", "C", "C", "C", "C", "Cl", "Si", "C", "C", "C", "H", "H", "H", "H", "H", "H", "H", "H", "H", "H", "H", "H", "H", "H", "H", "H", "H", "H", "H"],
 "positions": [[-0.55, -2.399, -2.569], [-1.374, -1.632, -1.853], [-2.329, -2.212, -0.85], [-1.377, -0.136, -2.002], [-0.869, 0.592, -0.754], [0.555, 0.228, -0.361], [1.699, 0.749, -1.667], [1.149, 0.98, 1.271], [2.9, 0.429, 1.585], [0.025, 0.334, 2.62], [1.039, 2.837, 1.166], [0.137, -1.966, -3.282], [-0.547, -3.476, -2.46], [-3.352, -1.899, -1.069], [-2.292, -3.299, -0.853], [-2.101, -1.867, 0.16], [-0.761, 0.146, -2.854], [-2.396, 0.205, -2.207], [-1.516, 0.359, 0.097], [-0.935, 1.67, -0.913], [0.659, -0.859, -0.33], [2.969, -0.66, 1.616], [3.262, 0.813, 2.54], [3.568, 0.785, 0.801], [0.363, 0.683, 3.597], [0.021, -0.758, 2.643], [-1.004, 0.671, 2.488], [0.011, 3.169, 1.014], [1.643, 3.213, 0.339], [1.404, 3.296, 2.086]]}

Angles: C1–C2–C3 122°, C1–C2–C4 121°, C3–C2–C4 117°, C2–C4–C5 113°, C4–C5–C6 114°, C5–C6–Cl7 110°, C5–C6–Si8 115°, Cl7–C6–Si8 108°, C6–Si8–C9 109°, C6–Si8–C10 107°, C6–Si8–C11 109°, C9–Si8–C10 110°, C9–Si8–C11 111°, C10–Si8–C11 110°

CC(=O)OCC(=O)S(C)(=O)=O:

{"atoms": ["C", "C", "O", "O", "C", "C", "O", "S", "C", "O", "O", "H", "H", "H", "H", "H", "H", "H", "H"],
 "positions": [[2.642, 2.5, -0.221], [1.994, 1.153, -0.205], [2.024, 0.332, -1.081], [1.333, 0.951, 0.966], [0.632, -0.272, 1.031], [-0.626, -0.22, 0.196], [-1.006, 0.705, -0.462], [-1.617, -1.758, 0.298], [-2.907, -1.46, -0.86], [-2.161, -1.789, 1.625], [-0.79, -2.83, -0.17], [3.266, 2.589, -1.102], [3.231, 2.642, 0.682], [1.866, 3.263, -0.236], [1.236, -1.11, 0.685], [0.354, -0.43, 2.071], [-3.468, -0.583, -0.552], [-3.527, -2.353, -0.822], [-2.475, -1.329, -1.846]]}

Angles: C1–C2–O3 127°, C1–C2–O4 111°, O3–C2–O4 123°, C2–O4–C5 114°, O4–C5–C6 111°, C5–C6–O7 126°, C5–C6–S8 113°, O7–C6–S8 120°, C6–S8–C9 103°, C6–S8–O10 106°, C6–S8–O11 107°, C9–S8–O10 110°, C9–S8–O11 110°, O10–S8–O11 120°

COCc1cccc(C)c1:

{"atoms": ["C", "O", "C", "C", "C", "C", "C", "C", "C", "C", "H", "H", "H", "H", "H", "H", "H", "H", "H", "H", "H", "H"],
 "positions": [[2.127, 2.123, 0.205], [2.198, 1.279, -0.925], [2.109, -0.086, -0.572], [0.747, -0.479, -0.057], [0.609, -1.251, 1.092], [-0.657, -1.615, 1.54], [-1.786, -1.2, 0.847], [-1.669, -0.421, -0.306], [-2.889, 0.005, -1.073], [-0.396, -0.071, -0.744], [1.188, 1.991, 0.747], [2.192, 3.145, -0.157], [2.959, 1.928, 0.889], [2.871, -0.336, 0.177], [2.338, -0.636, -1.485], [1.49, -1.562, 1.639], [-0.763, -2.212, 2.434], [-2.77, -1.477, 1.205], [-2.73, 0.966, -1.559], [-3.754, 0.091, -0.418], [-3.133, -0.722, -1.848], [-0.281, 0.544, -1.629]]}

Angles: C1–O2–C3 112°, O2–C3–C4 113°, C3–C4–C5 121°, C3–C4–C10 120°, C5–C4–C10 119°, C4–C5–C6 120°, C5–C6–C7 120°, C6–C7–C8 121°, C7–C8–C9 121°, C7–C8–C10 118°, C9–C8–C10 121°, C4–C10–C8 121°